## Electron affinities of radicals, calculated (gas phase, 298.15 K, ±0.6 kcal/mol)

radical,anion,electron affinity (kcal/mol)
CC#C[C](N)C(=O)NCCC(C)=O,CC#C[C-](N)C(=O)NCCC(C)=O,27.7
CC#CC(N)C(=O)NC[CH]C(C)=O,CC#CC(N)C(=O)NC[CH-]C(C)=O,59.2
[CH2]C(=O)CCNC(=O)C(N)C#CC,[CH2-]C(=O)CCNC(=O)C(N)C#CC,60.3
CC#CC(N)C(=O)[N]CCC(C)=O,CC#CC(N)C(=O)[N-]CCC(C)=O,74.5